**Calculated conformers (gas phase, atoms numbered as in the SMILES, hydrogens last, ±0.004 eV)**

C=C/C=C(/CO)C(=O)C=O

conformer	shape	energy above the lowest (eV)
1	C1-C2-C3-C4 -179°; C3-C4-C5-O6 -86°; C4-C5-O6-H17 -68°; C3-C4-C7-O8 -24°; C4-C7-C9-O10 -22°; hydrogen bond O6-H···O10 2.03 Å	0.000
2	C1-C2-C3-C4 180°; C3-C4-C5-O6 -132°; C4-C5-O6-H17 -160°; C3-C4-C7-O8 25°; C4-C7-C9-O10 35°	0.040
3	C1-C2-C3-C4 -179°; C3-C4-C5-O6 -105°; C4-C5-O6-H17 -63°; C3-C4-C7-O8 151°; C4-C7-C9-O10 -22°; hydrogen bond O6-H···O8 2.18 Å	0.068
4	C1-C2-C3-C4 -178°; C3-C4-C5-O6 -135°; C4-C5-O6-H17 50°; C3-C4-C7-O8 -75°; C4-C7-C9-O10 -6°; hydrogen bond O6-H···O10 2.25 Å	0.122
5	C1-C2-C3-C4 -45°; C3-C4-C5-O6 -108°; C4-C5-O6-H17 -60°; C3-C4-C7-O8 146°; C4-C7-C9-O10 -31°; hydrogen bond O6-H···O8 2.19 Å	0.133

C=C/C=C(/CO)C(=O)CC(C)=O

conformer	shape	energy above the lowest (eV)
1	C1-C2-C3-C4 179°; C3-C4-C5-O6 113°; C4-C5-O6-H19 98°; C3-C4-C7-O8 41°; C4-C7-C9-C10 -92°; hydrogen bond O6-H···O12 1.95 Å	0.000
2	C1-C2-C3-C4 179°; C3-C4-C5-O6 -119°; C4-C5-O6-H19 -141°; C3-C4-C7-O8 33°; C4-C7-C9-C10 -86°	0.025
3	C1-C2-C3-C4 180°; C3-C4-C5-O6 -113°; C4-C5-O6-H19 -69°; C3-C4-C7-O8 174°; C4-C7-C9-C10 -171°; hydrogen bond O6-H···O8 2.16 Å	0.083
4	C1-C2-C3-C4 179°; C3-C4-C5-O6 -122°; C4-C5-O6-H19 57°; C3-C4-C7-O8 26°; C4-C7-C9-C10 180°	0.085
5	C1-C2-C3-C4 178°; C3-C4-C5-O6 -115°; C4-C5-O6-H19 -67°; C3-C4-C7-O8 174°; C4-C7-C9-C10 -68°; hydrogen bond O6-H···O8 2.13 Å	0.103

C=C/C=C(\CO)C(=O)Oc1ccccc1

conformer	shape	energy above the lowest (eV)
1	C1-C2-C3-C4 -179°; C3-C4-C5-O6 -118°; C4-C5-O6-H22 -64°; C3-C4-C7-O8 176°; C4-C7-O9-C10 178°; hydrogen bond O6-H···O8 2.14 Å	0.000
2	C1-C2-C3-C4 179°; C3-C4-C5-O6 119°; C4-C5-O6-H22 64°; C3-C4-C7-O8 -177°; C4-C7-O9-C10 -179°; hydrogen bond O6-H···O8 2.15 Å	0.001
3	C1-C2-C3-C4 -179°; C3-C4-C5-O6 -112°; C4-C5-O6-H22 -67°; C3-C4-C7-O8 -3°; C4-C7-O9-C10 -180°	0.050
4	C1-C2-C3-C4 -179°; C3-C4-C5-O6 -113°; C4-C5-O6-H22 -67°; C3-C4-C7-O8 -4°; C4-C7-O9-C10 180°	0.055
5	C1-C2-C3-C4 40°; C3-C4-C5-O6 -99°; C4-C5-O6-H22 -67°; C3-C4-C7-O8 163°; C4-C7-O9-C10 177°	0.120

C=C/C=C(/CO)C(=O)[S@](C)=O

conformer	shape	energy above the lowest (eV)
1	C1-C2-C3-C4 179°; C3-C4-C5-O6 140°; C4-C5-O6-H18 95°; C3-C4-C7-O8 -26°; C4-C7-S9-C10 123°; hydrogen bond O6-H···O11 1.87 Å	0.000
2	C1-C2-C3-C4 -179°; C3-C4-C5-O6 -135°; C4-C5-O6-H18 47°; C3-C4-C7-O8 -86°; C4-C7-S9-C10 125°; hydrogen bond O6-H···O11 1.87 Å	0.030
3	C1-C2-C3-C4 180°; C3-C4-C5-O6 -83°; C4-C5-O6-H18 -75°; C3-C4-C7-O8 -34°; C4-C7-S9-C10 115°; hydrogen bond O6-H···O11 1.87 Å	0.059
4	C1-C2-C3-C4 40°; C3-C4-C5-O6 -122°; C4-C5-O6-H18 43°; C3-C4-C7-O8 -107°; C4-C7-S9-C10 127°; hydrogen bond O6-H···O11 1.94 Å	0.118
5	C1-C2-C3-C4 -179°; C3-C4-C5-O6 126°; C4-C5-O6-H18 -63°; C3-C4-C7-O8 -46°; C4-C7-S9-C10 110°	0.128

C=C/C=C(\CO)C(=O)[S@](C)=O

conformer	shape	energy above the lowest (eV)
1	C1-C2-C3-C4 179°; C3-C4-C5-O6 76°; C4-C5-O6-H18 71°; C3-C4-C7-O8 28°; C4-C7-S9-C10 139°; hydrogen bond O6-H···O11 1.92 Å	0.000
2	C1-C2-C3-C4 178°; C3-C4-C5-O6 141°; C4-C5-O6-H18 92°; C3-C4-C7-O8 -23°; C4-C7-S9-C10 120°; hydrogen bond O6-H···O11 1.83 Å	0.000
3	C1-C2-C3-C4 -178°; C3-C4-C5-O6 -82°; C4-C5-O6-H18 -76°; C3-C4-C7-O8 -29°; C4-C7-S9-C10 112°; hydrogen bond O6-H···O11 1.91 Å	0.047
4	C1-C2-C3-C4 -179°; C3-C4-C5-O6 -114°; C4-C5-O6-H18 -68°; C3-C4-C7-O8 175°; C4-C7-S9-C10 116°; hydrogen bond O6-H···O8 2.22 Å	0.057

C=C/C=C(/CO)C(=O)SC

conformer	shape	energy above the lowest (eV)
1	C1-C2-C3-C4 -180°; C3-C4-C5-O6 114°; C4-C5-O6-H17 -55°; C3-C4-C7-O8 -30°; C4-C7-S9-C10 -178°	0.000
2	C1-C2-C3-C4 179°; C3-C4-C5-O6 -9°; C4-C5-O6-H17 -70°; C3-C4-C7-O8 26°; C4-C7-S9-C10 -180°	0.015
3	C1-C2-C3-C4 -179°; C3-C4-C5-O6 6°; C4-C5-O6-H17 71°; C3-C4-C7-O8 -127°; C4-C7-S9-C10 177°	0.032
4	C1-C2-C3-C4 -180°; C3-C4-C5-O6 10°; C4-C5-O6-H17 71°; C3-C4-C7-O8 134°; C4-C7-S9-C10 -177°	0.037
5	C1-C2-C3-C4 -179°; C3-C4-C5-O6 -120°; C4-C5-O6-H17 -150°; C3-C4-C7-O8 -130°; C4-C7-S9-C10 178°	0.061